Calculated conformers (gas phase, atoms numbered as in the SMILES, hydrogens last, machine-learned potential, ±0.004 eV)

C[C@@](F)(CCl)c1c(O[C@]2(C)SCc3[nH]ccc3[C@H]2F)cnnc1O

conformer: shape | relative energy (eV)
1: C1-C2-C4-Cl5 75°; C1-C2-C6-C7 167°; C6-C7-O8-C9 173°; C7-O8-C9-C10 71°; N22-C23-O24-H40 0° | 0.000
2: C1-C2-C4-Cl5 73°; C1-C2-C6-C7 167°; C6-C7-O8-C9 -150°; C7-O8-C9-C10 43°; N22-C23-O24-H40 0° | 0.038
3: C1-C2-C4-Cl5 175°; C1-C2-C6-C7 103°; C6-C7-O8-C9 155°; C7-O8-C9-C10 84°; N22-C23-O24-H40 1° | 0.079
4: C1-C2-C4-Cl5 71°; C1-C2-C6-C7 -15°; C6-C7-O8-C9 -142°; C7-O8-C9-C10 38°; N22-C23-O24-H40 0° | 0.182
5: C1-C2-C4-Cl5 177°; C1-C2-C6-C7 114°; C6-C7-O8-C9 123°; C7-O8-C9-C10 -13°; N22-C23-O24-H40 1° | 0.235

C[C@](F)(CCl)c1c(O[C@]2(C)SCc3[nH]ccc3[C@@H]2F)cnnc1O

1: C1-C2-C4-Cl5 -174°; C1-C2-C6-C7 69°; C6-C7-O8-C9 -174°; C7-O8-C9-C10 59°; N22-C23-O24-H40 0° | 0.000
2: C1-C2-C4-Cl5 56°; C1-C2-C6-C7 62°; C6-C7-O8-C9 -174°; C7-O8-C9-C10 62°; N22-C23-O24-H40 -179° | 0.127
3: C1-C2-C4-Cl5 53°; C1-C2-C6-C7 -163°; C6-C7-O8-C9 173°; C7-O8-C9-C10 67°; N22-C23-O24-H40 0° | 0.165
4: C1-C2-C4-Cl5 -176°; C1-C2-C6-C7 -94°; C6-C7-O8-C9 -117°; C7-O8-C9-C10 31°; N22-C23-O24-H40 -2° | 0.249

C[C@](F)(CCl)c1c(O[C@]2(C)SCc3[nH]ccc3[C@H]2F)cnnc1O

1: C1-C2-C4-Cl5 -177°; C1-C2-C6-C7 67°; C6-C7-O8-C9 179°; C7-O8-C9-C10 66°; N22-C23-O24-H40 1° | 0.000
2: C1-C2-C4-Cl5 -177°; C1-C2-C6-C7 -89°; C6-C7-O8-C9 -122°; C7-O8-C9-C10 35°; N22-C23-O24-H40 -3° | 0.043
3: C1-C2-C4-Cl5 178°; C1-C2-C6-C7 -129°; C6-C7-O8-C9 121°; C7-O8-C9-C10 166°; N22-C23-O24-H40 -1° | 0.149
4: C1-C2-C4-Cl5 52°; C1-C2-C6-C7 -141°; C6-C7-O8-C9 121°; C7-O8-C9-C10 167°; N22-C23-O24-H40 -1° | 0.155
5: C1-C2-C4-Cl5 -71°; C1-C2-C6-C7 16°; C6-C7-O8-C9 -152°; C7-O8-C9-C10 43°; N22-C23-O24-H40 0° | 0.190

N#C[C@@](N)(F)CCc1ccccc1

1: C2-C3-N4-H14 58°; C2-C3-C6-C7 -59°; C3-C6-C7-C8 -178°; C6-C7-C8-C9 89° | 0.000
2: C2-C3-N4-H14 58°; C2-C3-C6-C7 -164°; C3-C6-C7-C8 -66°; C6-C7-C8-C9 -66° | 0.018
3: C2-C3-N4-H14 56°; C2-C3-C6-C7 -179°; C3-C6-C7-C8 176°; C6-C7-C8-C9 87° | 0.035
4: C2-C3-N4-H14 61°; C2-C3-C6-C7 65°; C3-C6-C7-C8 82°; C6-C7-C8-C9 -112° | 0.044
5: C2-C3-N4-H14 178°; C2-C3-C6-C7 -73°; C3-C6-C7-C8 62°; C6-C7-C8-C9 -108° | 0.057

N#Cc1ccc([C@@H]2COC(=O)[C@@H]2C(=O)O)cc1

1: C5-C6-C7-C8 -1°; C10-C12-C13-O14 -57°; C12-C13-O15-H24 180° | 0.000
2: C5-C6-C7-C8 -150°; C10-C12-C13-O14 151°; C12-C13-O15-H24 -178° | 0.025
3: C5-C6-C7-C8 -180°; C10-C12-C13-O14 -124°; C12-C13-O15-H24 -12°; hydrogen bond O15-H···O11 2.11 Å | 0.129
4: C5-C6-C7-C8 11°; C10-C12-C13-O14 -125°; C12-C13-O15-H24 -12°; hydrogen bond O15-H···O11 2.10 Å | 0.133
5: C5-C6-C7-C8 -138°; C10-C12-C13-O14 -48°; C12-C13-O15-H24 -3° | 0.200

N#Cc1ccc([C@@H]2COC(=O)[C@H]2C(=O)O)cc1

1: C5-C6-C7-C8 53°; C10-C12-C13-O14 143°; C12-C13-O15-H24 13°; hydrogen bond O15-H···O11 1.85 Å | 0.000
2: C5-C6-C7-C8 56°; C10-C12-C13-O14 92°; C12-C13-O15-H24 177° | 0.034
3: C5-C6-C7-C8 146°; C10-C12-C13-O14 145°; C12-C13-O15-H24 13°; hydrogen bond O15-H···O11 1.82 Å | 0.034
4: C5-C6-C7-C8 40°; C10-C12-C13-O14 138°; C12-C13-O15-H24 10°; hydrogen bond O15-H···O11 1.96 Å | 0.058
5: C5-C6-C7-C8 36°; C10-C12-C13-O14 136°; C12-C13-O15-H24 10°; hydrogen bond O15-H···O11 1.99 Å | 0.059